Skateboard cut from potassium bromide, K21Br21, computed

Root-mean-square spreads of the atoms along three axes (Å): as cut 5.5 × 5.3 × 1.6, relaxed 5.0 × 3.1 × 2.1

Energy released: 14.3 eV, ±2%

* * *

Snake cut from magnesium oxide, Mg12O12, heated, 1.5 ps at each temperature

| temperature (K) | bonds left from before heating | pieces | outcome |
| --- | --- | --- | --- |
| 300 | 97% | 1 | bends but holds |
| 700 | 97% | 1 | bends but holds |
| 1100 | 94% | 1 | bends but holds |
| 1600 | 94% | 1 | bends but holds |
| 2200 | 91% | 2 | loses a piece |

Pieces at the end of 2200 K: Mg11O12 and Mg

Relaxed (Å):
Mg 0.59 3.29 3.51
Mg 0.39 4.00 0.80
O 1.63 3.12 1.95
O 0.71 4.26 -0.98
O 3.70 2.73 -0.64
Mg 3.27 2.46 1.30
Mg 2.31 3.60 -1.44
O 6.87 0.81 -0.23
Mg 6.43 0.53 1.72
Mg 5.29 1.78 -0.29
O 4.86 1.54 1.61
O 9.80 -1.45 0.13
Mg 9.37 -1.72 2.03
Mg 8.33 -0.32 0.07
O 7.89 -0.58 2.02
O 11.89 -3.77 -1.18
Mg 11.16 -2.75 0.29
O 10.75 -2.94 2.30
Mg 13.73 -4.16 -1.03
O 13.10 -3.44 0.76
Mg 12.48 -3.44 2.61
O 15.46 -4.45 -0.53
Mg 15.08 -3.88 1.17
O 14.34 -3.58 2.88

* * *

Table cut from silicon, H28Si20, heated, 1.5 ps at each temperature

| temperature (K) | bonds left from before heating | pieces | outcome |
| --- | --- | --- | --- |
| 300 | 100% | 1 | bends but holds |
| 700 | 100% | 1 | holds its shape |
| 1100 | 100% | 1 | holds its shape |
| 1600 | 100% | 1 | bends but holds |
| 2200 | 93% | 1 | bends but holds |

Relaxed (Å):
Si (-6.08, -3.53, -2.15); Si (-6.78, 1.20, -0.80); Si (-5.10, -5.10, -0.72); Si (-4.46, -2.06, -2.96); Si (-5.24, -0.13, 0.33); Si (-5.60, 2.60, -2.24); Si (-4.28, -4.09, 1.22); Si (-3.58, -1.04, -1.06); Si (-3.66, 0.93, 1.68); Si (-4.14, 3.87, -0.94); Si (-2.72, -2.51, 0.54); Si (-2.69, 2.41, 0.15); Si (-1.99, -0.75, 1.91); Si (-1.90, 0.64, -1.17); Si (-0.87, 3.47, 1.16); Si (-0.31, -0.06, 0.42); Si (-0.14, 5.25, -0.17); Si (0.84, 1.86, 1.04); Si (0.88, 4.08, -1.91); Si (2.21, 2.55, -0.74); H (-6.78, -4.22, -3.25); H (-7.07, -2.74, -1.39); H (-7.70, 0.32, -1.56); H (-7.58, 2.02, 0.14); H (-3.95, -5.72, -1.43); H (-6.07, -6.17, -0.40); H (-3.41, -2.79, -3.70); H (-5.06, -1.05, -3.86); H (-5.94, -1.24, 1.03); H (-4.79, 1.76, -3.16); H (-6.51, 3.45, -3.05); H (-5.39, -3.47, 1.97); H (-3.64, -5.10, 2.09); H (-4.11, 1.52, 2.97); H (-4.91, 4.68, 0.04); H (-3.34, 4.79, -1.78); H (-1.53, -3.24, 0.03); H (-1.58, -1.05, 3.30); H (-1.42, 0.96, -2.53); H (-1.20, 3.87, 2.55); H (0.55, -1.19, 0.01); H (0.89, 6.03, 0.56); H (-1.23, 6.15, -0.59); H (1.60, 1.70, 2.30); H (-0.17, 3.34, -2.66); H (1.65, 4.92, -2.85); H (3.40, 3.26, -0.22); H (2.66, 1.41, -1.56)